Heats of reaction, calculated (gas phase, 298.15 K, ±0.03 eV)

| reaction | type | reaction enthalpy (eV) |
| --- | --- | --- |
| COC(C)=NCOc1ccccc1 + nitric acid, O[N+](=O)[O-] = COC(C)=NCOc1ccc([N+](=O)[O-])cc1 + water, O | nitration of the aromatic ring with nitric acid | -1.387 |
| COC(C)=NCP(C)C + hydrogen, [H][H] = COC(C)NCP(C)C | hydrogenation of the C=N bond | -0.514 |
| COC(C)=NCS + methane, C = ethane, CC + COC=NCS | exchange of groups with methane | 0.345 |
| COC(C)=NCS(C)=O + chlorine, ClCl = CC(=NCS(C)=O)OCCl + hydrogen chloride, Cl | chlorination of a saturated carbon | -1.208 |
| COC(C)=NC[N+](=O)[O-] + hydrogen, [H][H] = COC(C)NC[N+](=O)[O-] | hydrogenation of the C=N bond | -0.666 |
| COC(C)=NC[SiH3] + chlorine, ClCl = CC(=NC[SiH3])OCCl + hydrogen chloride, Cl | chlorination of a saturated carbon | -1.269 |
| COC(C)=NC[Si](C)(C)C + methane, C = ethane, CC + COC=NC[Si](C)(C)C | exchange of groups with methane | 0.321 |
| COC(C)=NCc1ccc(C(F)(F)F)cc1 + chlorine, ClCl = CC(=NCc1ccc(C(F)(F)F)cc1)OCCl + hydrogen chloride, Cl | chlorination of a saturated carbon | -1.272 |
| COC(C)=NCc1ccc(C)cc1 + chlorine, ClCl = CC(=NCc1ccc(C)cc1)OCCl + hydrogen chloride, Cl | chlorination of a saturated carbon | -1.297 |
| COC(C)=NCc1ccc(OC)cc1 + chlorine, ClCl = COC(C)=NCc1ccc(OC)c(Cl)c1 + hydrogen chloride, Cl | chlorination of the aromatic ring | -1.211 |
| COC(C)=NCc1ccccc1 + hydrogen, [H][H] = COC(C)NCc1ccccc1 | hydrogenation of the C=N bond | -0.592 |
| COC(C)=NCc1ccco1 + chlorine, ClCl = COC(C)=NCc1ccc(Cl)o1 + hydrogen chloride, Cl | chlorination of the aromatic ring | -1.164 |